Binding of pairs of molecules (computed, gas phase, best geometry found, against the relaxed molecules far apart, ±0.4 kJ/mol)

pair: energy gained on contact (kJ/mol) | closest contact
CC(N)=O with C1CCCC1: 13 | H···H 2.47 Å
CC#CC(Cl)Cl with Cl: 16 | Cl···H 2.70 Å
C[C@@H](O)[C@@H](C)O with c1ccsc1: 16 | H···C 2.41 Å
COCCS with N: 18 | O···H 2.12 Å
BCCCO with FC(F)F: 19 | O···H 2.21 Å
NCN=C=O with CO: 27 | N···H 1.99 Å